## Conformers of COC(=O)CC(=O)N(C)CBr, computed (gas phase, atoms numbered as in the SMILES, hydrogens last, from a machine-learned potential, ±0.4 kJ/mol)

conformer	shape	ΔE (kJ/mol)
1	C1-O2-C3-O4 -1°; O2-C3-C5-C6 -93°; C3-C5-C6-O7 104°; C5-C6-N8-C9 -172°; C6-N8-C10-Br11 -82°	0.00
2	C1-O2-C3-O4 0°; O2-C3-C5-C6 137°; C3-C5-C6-O7 -100°; C5-C6-N8-C9 171°; C6-N8-C10-Br11 84°	0.18
3	C1-O2-C3-O4 -2°; O2-C3-C5-C6 -53°; C3-C5-C6-O7 112°; C5-C6-N8-C9 178°; C6-N8-C10-Br11 91°	2.68
4	C1-O2-C3-O4 -5°; O2-C3-C5-C6 -82°; C3-C5-C6-O7 0°; C5-C6-N8-C9 -172°; C6-N8-C10-Br11 -83°	4.65
5	C1-O2-C3-O4 0°; O2-C3-C5-C6 162°; C3-C5-C6-O7 -102°; C5-C6-N8-C9 -17°; C6-N8-C10-Br11 91°	6.60